Calculated bond lengths and angles (isolated molecules, atoms numbered as in the SMILES, hydrogens last)

CO/C=C\c1ccc(C#N)cc1

bond	length (Å)
C1-O2	1.422
O2-C3	1.351
C3=C4	1.341
C4-C5	1.458
C5:C6	1.403
C6:C7	1.386
C7:C8	1.396
C8-C9	1.433
C9#N10	1.159
C8:C11	1.396
C11:C12	1.384
C12:C5	1.403
C1-H13	1.084
C1-H14	1.090
C1-H15	1.090
C3-H16	1.084
C4-H17	1.081
C6-H18	1.077
C7-H19	1.080
C11-H20	1.080
C12-H21	1.082

angle	value (degrees)
C1-O2-C3	114.1
O2-C3-C4	124.2
C3-C4-C5	129.1
C4-C5-C6	123.9
C4-C5-C12	117.9
C6-C5-C12	118.2
C5-C6-C7	120.6
C6-C7-C8	120.3
C7-C8-C9	120.1
C7-C8-C11	119.8
C9-C8-C11	120.1
C8-C9-N10	179.9
C8-C11-C12	119.6
C11-C12-C5	121.5

O=[N+]([O-])CC[C@@H](CBr)c1ccccc1

bond	length (Å)
O1=N2	1.223
N2-O3	1.220
N2-C4	1.494
C4-C5	1.520
C5-C6	1.530
C6-C7	1.523
C7-Br8	1.947
C6-C9	1.514
C9:C10	1.394
C10:C11	1.392
C11:C12	1.390
C12:C13	1.391
C13:C14	1.390
C14:C9	1.397
C4-H15	1.086
C4-H16	1.086
C5-H17	1.090
C5-H18	1.092
C6-H19	1.093
C7-H20	1.086
C7-H21	1.085
C10-H22	1.082
C11-H23	1.081
C12-H24	1.081
C13-H25	1.081
C14-H26	1.083

angle	value (degrees)
O1-N2-O3	125.2
O1-N2-C4	117.7
O3-N2-C4	117.0
N2-C4-C5	109.2
C4-C5-C6	113.0
C5-C6-C7	111.8
C5-C6-C9	111.7
C7-C6-C9	108.8
C6-C7-Br8	112.3
C6-C9-C10	120.4
C6-C9-C14	120.8
C10-C9-C14	118.7
C9-C10-C11	120.7
C10-C11-C12	120.2

O=[N+]([O-])[C@@H]1CCCCNCC1

bond	length (Å)
O1=N2	1.222
N2-O3	1.222
N2-C4	1.507
C4-C5	1.529
C5-C6	1.528
C6-C7	1.533
C7-C8	1.530
C8-N9	1.455
N9-C10	1.454
C10-C11	1.528
C11-C4	1.528
C4-H12	1.086
C5-H13	1.092
C5-H14	1.093
C6-H15	1.091
C6-H16	1.091
C7-H17	1.090
C7-H18	1.091
C8-H19	1.091
C8-H20	1.099
N9-H21	1.009
C10-H22	1.099
C10-H23	1.091
C11-H24	1.089
C11-H25	1.087

angle	value (degrees)
O1-N2-O3	124.9
O1-N2-C4	117.6
O3-N2-C4	117.5
N2-C4-C5	105.1
N2-C4-C11	109.2
C5-C4-C11	115.4
C4-C5-C6	116.5
C5-C6-C7	115.5
C6-C7-C8	113.7
C7-C8-N9	113.5
C8-N9-C10	116.0
N9-C10-C11	113.1
C10-C11-C4	111.8